## Conformers (computed, isolated molecules, atoms numbered as in the SMILES, hydrogens last, ±0.4 kJ/mol)

### C#CCCS

conformer,shape,relative energy (kJ/mol)
1,C2-C3-C4-S5 66°; C3-C4-S5-H11 -59°,0.00
2,C2-C3-C4-S5 179°; C3-C4-S5-H11 65°,1.70
3,C2-C3-C4-S5 -179°; C3-C4-S5-H11 -180°,5.34
4,C2-C3-C4-S5 64°; C3-C4-S5-H11 68°,6.03
5,C2-C3-C4-S5 63°; C3-C4-S5-H11 165°,8.50

11
C#CCCS conformer 1, 0.00 kJ/mol
C -0.2547 2.1129 -0.8275
C -0.4145 0.9245 -0.7052
C -0.5684 -0.5180 -0.5304
C 0.5189 -1.1070 0.3664
S 0.4406 -0.5281 2.0791
H -0.1264 3.1597 -0.9470
H -1.5479 -0.7277 -0.1008
H -0.5253 -1.0006 -1.5088
H 1.5040 -0.9003 -0.0453
H 0.3972 -2.1872 0.4274
H 0.5767 0.7719 1.7920

11
C#CCCS conformer 2, 1.70 kJ/mol
C 0.9776 -0.8320 2.2831
C 0.3357 -0.6947 1.2724
C -0.4066 -0.4877 0.0302
C 0.2450 0.5915 -0.8315
S -0.6170 0.8611 -2.3999
H 1.5348 -0.9654 3.1765
H -1.4325 -0.1999 0.2641
H -0.4590 -1.4196 -0.5321
H 1.2537 0.2897 -1.1080
H 0.3212 1.5279 -0.2844
H -1.7528 1.3293 -1.8706

11
C#CCCS conformer 3, 5.34 kJ/mol
C 0.3112 -1.6260 2.0761
C -0.0973 -1.1283 1.0576
C -0.5617 -0.4901 -0.1714
C 0.2576 0.7597 -0.4858
S -0.3991 1.4900 -2.0145
H 0.6642 -2.0715 2.9724
H -0.4888 -1.1953 -1.0005
H -1.6144 -0.2229 -0.0686
H 1.3023 0.4930 -0.6218
H 0.1752 1.4720 0.3310
H 0.4507 2.5195 -2.0745

11
C#CCCS conformer 4, 6.03 kJ/mol
C 0.6204 1.9193 -1.4058
C 0.4648 0.7926 -1.0087
C 0.2931 -0.5662 -0.5028
C 0.0635 -0.6170 1.0068
S -1.4636 0.1829 1.5590
H 0.7445 2.9121 -1.7604
H 1.1860 -1.1491 -0.7387
H -0.5430 -1.0421 -1.0175
H 0.8623 -0.0869 1.5223
H 0.0727 -1.6494 1.3489
H -2.3007 -0.6959 0.9968

### O=C(Cl)CC(=O)c1ccccc1

conformer,shape,relative energy (kJ/mol)
1,O1-C2-C4-C5 -125°; C2-C4-C5-O6 -120°; C4-C5-C7-C8 7°,0.00
2,O1-C2-C4-C5 -101°; C2-C4-C5-O6 6°; C4-C5-C7-C8 179°,1.24
3,O1-C2-C4-C5 -6°; C2-C4-C5-O6 109°; C4-C5-C7-C8 178°,1.28

19
O=C(Cl)CC(=O)c1ccccc1 conformer 1, 0.00 kJ/mol
O 2.5074 -1.8653 -1.2314
C 2.5296 -1.0897 -0.3349
Cl 3.4491 0.4248 -0.4611
C 1.8453 -1.2330 0.9984
C 0.9281 -0.0614 1.3482
O 1.1447 0.5875 2.3473
C -0.2217 0.2347 0.4522
C -0.5795 -0.6057 -0.6031
C -1.6633 -0.2828 -1.4127
C -2.3882 0.8776 -1.1732
C -2.0352 1.7181 -0.1187
C -0.9587 1.3977 0.6923
H 2.6090 -1.2681 1.7726
H 1.2895 -2.1696 0.9828
H -0.0254 -1.5114 -0.8050
H -1.9367 -0.9366 -2.2282
H -3.2272 1.1292 -1.8064
H -2.6000 2.6206 0.0654
H -0.6668 2.0335 1.5155

19
O=C(Cl)CC(=O)c1ccccc1 conformer 2, 1.24 kJ/mol
O 3.2020 3.0150 0.3097
C 2.9127 2.0217 -0.2647
Cl 4.1600 0.9509 -0.9428
C 1.5211 1.5186 -0.5281
C 1.1595 0.4182 0.4645
O 1.9110 0.1409 1.3725
C -0.1472 -0.2718 0.2845
C -0.4800 -1.2908 1.1802
C -1.6878 -1.9592 1.0553
C -2.5741 -1.6135 0.0374
C -2.2493 -0.5994 -0.8555
C -1.0374 0.0706 -0.7338
H 0.8289 2.3521 -0.4048
H 1.4495 1.1420 -1.5471
H 0.2222 -1.5403 1.9624
H -1.9417 -2.7477 1.7489
H -3.5160 -2.1345 -0.0591
H -2.9362 -0.3302 -1.6447
H -0.7972 0.8575 -1.4347

19
O=C(Cl)CC(=O)c1ccccc1 conformer 3, 1.28 kJ/mol
O -0.9024 -2.4961 1.1503
C -1.8907 -1.8625 1.0039
Cl -3.2441 -1.9939 2.1602
C -2.2007 -0.9031 -0.1123
C -1.0078 -0.6958 -1.0347
O -1.0353 -1.1660 -2.1516
C 0.1525 0.0935 -0.5422
C 1.2580 0.2333 -1.3846
C 2.3609 0.9632 -0.9707
C 2.3687 1.5613 0.2876
C 1.2721 1.4266 1.1305
C 0.1662 0.6927 0.7176
H -2.5563 0.0315 0.3199
H -3.0143 -1.3292 -0.6980
H 1.2292 -0.2395 -2.3554
H 3.2150 1.0676 -1.6242
H 3.2288 2.1311 0.6095
H 1.2770 1.8896 2.1066
H -0.6770 0.5956 1.3876

### C=C[C@H]1C[C@]2(P(C)C)OCCC[C@@]2(Cl)CO1

conformer,shape,relative energy (kJ/mol)
1,C1-C2-C3-C4 -124°; C4-C5-P6-C7 32°,0.00
2,C1-C2-C3-C4 20°; C4-C5-P6-C7 30°,2.69
3,C1-C2-C3-C4 111°; C4-C5-P6-C7 -87°,19.97
4,C1-C2-C3-C4 -122°; C4-C5-P6-C7 -68°,21.30
5,C1-C2-C3-C4 -126°; C4-C5-P6-C7 148°,21.83